Enthalpies of isomers, computed (gas phase, 298.15 K, from a machine-learned potential, ±1.2 kJ/mol):

**C16H26N2O**

| isomer | relative enthalpy (kJ/mol) |
| --- | --- |
| CC(=O)N[C@H]1CCC[C@H](CCC[C@H]2C[C@@H]2C#N)CC1 | 2 |
| CC(=O)N[C@H]1CCC[C@@H](CCC[C@H]2C[C@H]2C#N)CC1 | 4 |
| CC(=O)N[C@H]1CCC[C@H](CCC[C@@H]2C[C@H]2C#N)CC1 | 4 |
| CC(=O)N[C@H]1CCC[C@H](CCC[C@H]2C[C@H]2C#N)CC1 | 0 |

**C8H13NO3**

| isomer | relative enthalpy (kJ/mol) |
| --- | --- |
| CC(=O)O[C@H]1CC[C@@H](C(N)=O)C1 | 0 |
| CC(=O)O[C@H]1CC[C@H](C(N)=O)C1 | 0 |

**C12H14FN3S2**

| isomer | relative enthalpy (kJ/mol) |
| --- | --- |
| C[C@H](c1nnns1)[C@@H]1CCc2ccsc2[C@@]1(C)F | 5 |
| C[C@H](c1nnns1)[C@H]1CCc2ccsc2[C@]1(C)F | 2 |
| C[C@H](c1nnns1)[C@H]1CCc2ccsc2[C@@]1(C)F | 0 |
| C[C@H](c1nnns1)[C@@H]1CCc2ccsc2[C@]1(C)F | 1 |